Conformers (calculated, gas phase, atoms numbered as in the SMILES, hydrogens last, from a machine-learned potential, ±0.4 kJ/mol)

C#C[C@@H]1C[C@@H]2NCCC[C@@H]2C[C@H]2CNCSCC[C@H]21

conformer  shape                                  ΔE (kJ/mol)
1          C4 on C5 axial; C11 on C10 equatorial  0.00
2          C4 on C5 equatorial; C11 on C10 axial  3.02
3          differs in other angles                14.26
4          C4 on C5 axial; C11 on C10 equatorial  20.03
5          differs in other angles                28.70

C#C[C@@H]1C[C@H]2NCCC[C@H]2C[C@@H]2CNCSCC[C@@H]21

conformer  shape                                  ΔE (kJ/mol)
1          C4 on C5 equatorial; C11 on C10 axial  0.00
2          differs in other angles                5.00
3          differs in other angles                6.31
4          differs in other angles                11.63
5          differs in other angles                17.66

C#C[C@@H]1C[C@@H]2NCS[C@H]2C1

conformer  shape                    ΔE (kJ/mol)
1          differs in other angles  0.00
2          differs in other angles  13.05

C#C[C@H]1C[C@@H]2NCS[C@@H]2C1

conformer  shape                    ΔE (kJ/mol)
1          differs in other angles  0.00
2          differs in other angles  0.35
3          differs in other angles  1.57
4          differs in other angles  12.43
5          differs in other angles  18.25

C#C[C@@H]1C[C@@H]2SC[C@H](C=C)[C@@H]2[C@]1(N)CNc1n[nH]nc1CC

conformer  shape                                                                                                      ΔE (kJ/mol)
1          C7-C8-C9-C10 121°; C11-C12-N13-H35 -70°; C11-C12-C14-N15 172°; C12-C14-N15-C16 -86°; C14-N15-C16-N17 -17°  0.00
2          C7-C8-C9-C10 14°; C11-C12-N13-H35 153°; C11-C12-C14-N15 86°; C12-C14-N15-C16 168°; C14-N15-C16-N17 -13°    8.53
3          C7-C8-C9-C10 116°; C11-C12-N13-H35 -68°; C11-C12-C14-N15 175°; C12-C14-N15-C16 -114°; C14-N15-C16-N17 23°  9.37
4          C7-C8-C9-C10 109°; C11-C12-N13-H35 51°; C11-C12-C14-N15 -72°; C12-C14-N15-C16 -164°; C14-N15-C16-N17 13°   9.94
5          C7-C8-C9-C10 0°; C11-C12-N13-H35 -78°; C11-C12-C14-N15 -70°; C12-C14-N15-C16 -174°; C14-N15-C16-N17 13°    15.51

C#C[C@@H]1C[C@@H]2SC[C@H](C=C)[C@H]2[C@]1(N)CNc1n[nH]nc1CC

conformer  shape                                                                                                         ΔE (kJ/mol)
1          C7-C8-C9-C10 117°; C11-C12-N13-H35 174°; C11-C12-C14-N15 -58°; C12-C14-N15-C16 126°; C14-N15-C16-N17 -22°     0.00
2          C7-C8-C9-C10 118°; C11-C12-N13-H35 -65°; C11-C12-C14-N15 178°; C12-C14-N15-C16 -157°; C14-N15-C16-N17 21°     1.25
3          C7-C8-C9-C10 116°; C11-C12-N13-H35 -63°; C11-C12-C14-N15 -57°; C12-C14-N15-C16 125°; C14-N15-C16-N17 -21°     2.12
4          C7-C8-C9-C10 118°; C11-C12-N13-H35 -178°; C11-C12-C14-N15 175°; C12-C14-N15-C16 -164°; C14-N15-C16-N17 -127°  3.55
5          C7-C8-C9-C10 111°; C11-C12-N13-H35 174°; C11-C12-C14-N15 81°; C12-C14-N15-C16 107°; C14-N15-C16-N17 -17°      12.71